Computed electron affinities of radicals (isolated molecules, 298.15 K, ±0.6 kcal/mol):

{"radical": "[C]#CCNC(=O)NCCc1ccccc1", "anion": "[C-]#CCNC(=O)NCCc1ccccc1", "electron_affinity_kcal_per_mol": 80.3}
{"radical": "C#CC[N]C(=O)NCCc1ccccc1", "anion": "C#CC[N-]C(=O)NCCc1ccccc1", "electron_affinity_kcal_per_mol": 64.7}
{"radical": "C#CCNC(=O)[N]CCc1ccccc1", "anion": "C#CCNC(=O)[N-]CCc1ccccc1", "electron_affinity_kcal_per_mol": 63.3}
{"radical": "CC(C)OC(=O)[CH]C1CO1", "anion": "CC(C)OC(=O)[CH-]C1CO1", "electron_affinity_kcal_per_mol": 46.3}
{"radical": "[CH2]C(=O)OOCF", "anion": "[CH2-]C(=O)OOCF", "electron_affinity_kcal_per_mol": 53.3}
{"radical": "CC#C[CH]C(=O)SC", "anion": "CC#C[CH-]C(=O)SC", "electron_affinity_kcal_per_mol": 47.6}